# Reaction enthalpies from bond strengths, calculated (gas phase, 298.15 K, bond dissociation enthalpies in kcal/mol, machine-learned potential, ±0.5 kcal/mol)

CCCC(=O)CC(=O)OC + chlorine (ClCl) → COC(=O)CC(=O)CC(C)Cl + hydrogen chloride (Cl)
Broken: C-H in CCCC(=O)CC(=O)OC 98.9, Cl-Cl in chlorine (ClCl) 57.8
Formed: C-Cl in COC(=O)CC(=O)CC(C)Cl 85.2, H-Cl in hydrogen chloride (Cl) 103.0
ΔH = 156.7 - 188.2 = -31.5 kcal/mol

CCCC(=O)CC(N)=O + hydrogen fluoride (F) → CCCF + NC(=O)CC=O
Broken: C-C in CCCC(=O)CC(N)=O 85.6, F-H in hydrogen fluoride (F) 136.3
Formed: C-F in CCCF 113.3, C-H in NC(=O)CC=O 90.2
ΔH = 221.9 - 203.5 = 18.4 kcal/mol

CCCC(=O)CC1CC1 + hydrogen peroxide (OO) → water (O) + CCC(O)C(=O)CC1CC1
Broken: H-C in CCCC(=O)CC1CC1 92.0, O-O in hydrogen peroxide (OO) 50.1
Formed: H-O in water (O) 118.6, C-O in CCC(O)C(=O)CC1CC1 89.6
ΔH = 142.1 - 208.2 = -66.1 kcal/mol